Reaction enthalpies from bond strengths, calculated (isolated molecules, 298.15 K, bond dissociation enthalpies in kJ/mol, ±2 kJ/mol):

OB(O)Cc1cnsc1 + OO → OCB(O)O + Oc1cnsc1: ΔH -203.9 kJ/mol
  broken: C-C in OB(O)Cc1cnsc1 423.8, O-O in OO 209.5
  formed: C-O in OCB(O)O 374.0, C-O in Oc1cnsc1 463.2